## Vibrations (calculated, gas phase, harmonic)

### C#CCC/C(O)=C\c1ccc(N)cc1, C12H13NO

Vibrational wavenumbers, cm⁻¹: 32, 35, 78, 89, 132, 140, 202, 224, 274, 308, 333, 340, 367, 405, 417, 428, 462, 510, 530, 582, 601, 640, 644, 651, 655, 730, 779, 815, 819, 830, 845, 869, 914, 954, 969, 970, 1031, 1034, 1046, 1092, 1146, 1172, 1200, 1215, 1227, 1276, 1285, 1307, 1321, 1332, 1355, 1374, 1445, 1466, 1487, 1498, 1559, 1624, 1657, 1674, 1721, 2176, 3047, 3064, 3095, 3120, 3136, 3168, 3171, 3185, 3196, 3465, 3564, 3666, 3827
Zero-point energy: 138.7 kcal/mol
Entropy at 298.15 K (vibrations below 60 cm^-1 counted as 60): 487.6 J/(mol K)
Rotational constants (GHz): 1.058, 0.361, 0.279

### CNC1(C[C@@H](CC2CCCCCCC2)NO)CCSCC1, C17H34N2OS

Vibrational wavenumbers, cm⁻¹: 22, 31, 46, 74, 85, 103, 124, 132, 137, 147, 159, 189, 196, 207, 240, 257, 265, 280, 287, 302, 316, 323, 331, 340, 361, 383, 406, 427, 427, 442, 471, 498, 518, 524, 597, 618, 630, 676, 705, 714, 716, 768, 780, 792, 794, 805, 826, 842, 868, 890, 899, 911, 928, 941, 945, 962, 982, 985, 997, 1002, 1036, 1046, 1055, 1073, 1076, 1095, 1107, 1114, 1122, 1124, 1136, 1144, 1150, 1154, 1169, 1173, 1177, 1193, 1202, 1208, 1240, 1251, 1260, 1265, 1281, 1291, 1297, 1309, 1316, 1321, 1329, 1340, 1346, 1352, 1364, 1368, 1372, 1377, 1386, 1391, 1394, 1396, 1401, 1402, 1405, 1416, 1420, 1456, 1459, 1464, 1469, 1474, 1484, 1484, 1487, 1494, 1497, 1498, 1499, 1501, 1506, 1509, 1519, 1529, 1532, 2979, 3006, 3014, 3014, 3016, 3021, 3022, 3028, 3032, 3032, 3034, 3043, 3047, 3048, 3052, 3054, 3060, 3062, 3063, 3066, 3074, 3076, 3080, 3082, 3090, 3092, 3108, 3110, 3117, 3120, 3125, 3485, 3513, 3840
Zero-point energy: 317.3 kcal/mol
Entropy at 298.15 K (vibrations below 60 cm^-1 counted as 60): 642.1 J/(mol K)
Rotational constants (GHz): 0.545, 0.128, 0.121

### N#Cc1cnc(C(=O)OC2CCCCC2)nn1, C11H12N4O2

Vibrational wavenumbers, cm⁻¹: 22, 35, 44, 70, 93, 121, 168, 197, 230, 245, 277, 324, 349, 374, 376, 412, 473, 492, 501, 544, 564, 585, 651, 668, 746, 789, 802, 830, 841, 856, 872, 886, 906, 945, 949, 973, 1050, 1053, 1059, 1064, 1074, 1099, 1139, 1156, 1190, 1198, 1243, 1269, 1297, 1309, 1325, 1350, 1359, 1373, 1379, 1392, 1397, 1402, 1409, 1448, 1480, 1490, 1495, 1498, 1511, 1543, 1591, 1798, 2293, 3017, 3034, 3038, 3040, 3043, 3082, 3087, 3088, 3095, 3095, 3100, 3192
Zero-point energy: 142.7 kcal/mol
Entropy at 298.15 K (vibrations below 60 cm^-1 counted as 60): 511.2 J/(mol K)
Rotational constants (GHz): 1.124, 0.226, 0.205

### N#CC[C@@H]1N[C@H]1O, C4H6N2O

Vibrational wavenumbers, cm⁻¹: 79, 129, 214, 252, 307, 361, 410, 518, 648, 790, 846, 916, 942, 979, 1052, 1099, 1128, 1164, 1219, 1266, 1300, 1318, 1357, 1395, 1478, 1490, 2299, 3060, 3105, 3168, 3175, 3508, 3824
Zero-point energy: 64.0 kcal/mol
Entropy at 298.15 K (vibrations below 60 cm^-1 counted as 60): 348.7 J/(mol K)
Rotational constants (GHz): 5.742, 1.694, 1.551

### Nc1nccc2nn[nH]c12, C5H5N5

Vibrational wavenumbers, cm⁻¹: 168, 203, 274, 302, 333, 466, 488, 520, 561, 606, 612, 689, 708, 722, 790, 826, 895, 974, 1010, 1027, 1054, 1104, 1180, 1236, 1293, 1312, 1327, 1412, 1446, 1470, 1529, 1628, 1657, 1672, 3196, 3234, 3553, 3662, 3676
Zero-point energy: 69.8 kcal/mol
Entropy at 298.15 K (vibrations below 60 cm^-1 counted as 60): 351.1 J/(mol K)
Rotational constants (GHz): 2.387, 1.520, 0.930

### O=C[C@@H]1[C@@H](CO[C@H]2CCC[C@H]2/C=N\O)N[C@@]2(OC(F)(F)F)CC[C@@H]12, C15H21F3N2O4

Vibrational wavenumbers, cm⁻¹: 22, 26, 30, 43, 52, 61, 67, 84, 96, 112, 122, 145, 168, 169, 188, 195, 230, 255, 276, 314, 328, 343, 354, 395, 406, 412, 434, 459, 469, 500, 524, 547, 554, 604, 636, 638, 662, 688, 690, 708, 758, 780, 795, 834, 839, 845, 881, 889, 907, 915, 920, 928, 942, 954, 968, 988, 1003, 1009, 1031, 1034, 1052, 1068, 1103, 1104, 1108, 1119, 1126, 1141, 1155, 1170, 1176, 1185, 1193, 1201, 1222, 1232, 1236, 1255, 1256, 1265, 1278, 1283, 1285, 1294, 1304, 1308, 1313, 1322, 1335, 1339, 1340, 1345, 1350, 1366, 1383, 1392, 1401, 1424, 1449, 1458, 1479, 1484, 1496, 1500, 1518, 1528, 1704, 1775, 2912, 2972, 2988, 3046, 3051, 3062, 3063, 3071, 3077, 3088, 3091, 3098, 3102, 3104, 3113, 3125, 3151, 3168, 3174, 3576, 3843
Zero-point energy: 228.6 kcal/mol
Entropy at 298.15 K (vibrations below 60 cm^-1 counted as 60): 668.4 J/(mol K)
Rotational constants (GHz): 0.463, 0.121, 0.116